Calculated enthalpies of isomers (isolated molecules, 298.15 K):

**C5H9NO5S2 (±2 kJ/mol)**

| isomer | relative enthalpy (kJ/mol) |
| --- | --- |
| CS(=O)(=O)C[C@](O)(C#N)S(C)(=O)=O | 0 |
| C[S@](=O)CC(=O)O/N=C\S(C)(=O)=O | 175 |

**C12H17NO2 (±3 kJ/mol)**

| isomer | relative enthalpy (kJ/mol) |
| --- | --- |
| CC(C)[C@H](NCc1ccccc1)C(=O)O | 0 |
| CCCOC(=O)c1cccc(N(C)C)c1 | 47 |
| CC(=O)OCCc1cccc(N(C)C)c1 | 48 |
| COCN(C)C(=O)CCc1ccccc1 | 67 |

**C11H19N5O3S (±4 kJ/mol)**

| isomer | relative enthalpy (kJ/mol) |
| --- | --- |
| CS(=O)(=O)[C@H]1CNC[C@H](CNc2cc(NO)ncn2)C1 | 0 |
| Nc1cc(N[C@H](C2CCCCC2)S(=O)(=O)CO)nnn1 | 22 |
| CC(=O)N[C@H]1CC[C@@H]([C@H](O)c2nnno2)CCN[C@@H]1S | 53 |
| NC[C@H]1CNCC[C@H](S(=O)(=O)[C@H](O)c2cnncn2)C1 | 59 |

**C9H12O4 (±1 kJ/mol)**

| isomer | relative enthalpy (kJ/mol) |
| --- | --- |
| CC(=O)C[C@H]1CC[C@H](C(=O)O)C1=O | 0 |
| CC(=O)C[C@H]1CC[C@@H](C(=O)O)C1=O | 1 |

**C6H11NO3 (±1.9 kJ/mol)**

| isomer | relative enthalpy (kJ/mol) |
| --- | --- |
| COC(=O)CCCC(N)=O | 0 |
| CO/C(C)=N/CCC(=O)O | 74 |
| CO/C(C)=N/COC(C)=O | 104 |
| CC(=O)OC/N=C/CCO | 122 |
| CC(=O)OC/C=N/CCO | 130 |
| COC(=O)C/C=N/CCO | 145 |
| COC/N=C/COC(C)=O | 175 |
| COC/C=N/COC(C)=O | 180 |
| COC/N=C/CC(=O)OC | 182 |
| COC/C=N/CC(=O)OC | 205 |
| O=CCCCCC[N+](=O)[O-] | 361 |
| COOC/C=C/CC(N)=O | 379 |

**C18H26O (±1.2 kJ/mol)**

| isomer | relative enthalpy (kJ/mol) |
| --- | --- |
| c1ccc(CO[C@H]2CCCC[C@H]3CCCC[C@@H]32)cc1 | 0 |
| c1ccc(CO[C@H]2CCCC[C@@H]3CCCC[C@@H]32)cc1 | 0 |
| c1ccc(CO[C@H]2CCCC[C@@H]3CCCC[C@H]32)cc1 | 3 |
| c1ccc(CO[C@H]2CCCC[C@H]3CCCC[C@H]32)cc1 | 10 |